Bond lengths and angles (computed, gas phase, atoms numbered as in the SMILES, hydrogens last)

**O=C(N[C@@H]1COC[C@H]1S)c1ccnnc1/C=N/O**

bond: length (Å)
- O1=C2: 1.224
- C2-N3: 1.345
- N3-C4: 1.449
- C4-C5: 1.517
- C5-O6: 1.428
- O6-C7: 1.431
- C7-C8: 1.545
- C8-S9: 1.812
- C2-C10: 1.517
- C10:C11: 1.383
- C11:C12: 1.387
- C12:N13: 1.332
- N13:N14: 1.321
- N14:C15: 1.344
- C15-C16: 1.476
- C16=N17: 1.273
- N17-O18: 1.378
- C8-C4: 1.541
- C15:C10: 1.413

angle: value (degrees)
- O1-C2-N3: 123.5
- O1-C2-C10: 118.8
- N3-C2-C10: 117.6
- C2-N3-C4: 120.7
- N3-C4-C5: 108.0
- N3-C4-C8: 110.7
- C5-C4-C8: 101.0
- C4-C5-O6: 103.4
- C5-O6-C7: 106.3
- O6-C7-C8: 106.8
- C7-C8-S9: 108.9
- C7-C8-C4: 103.0
- S9-C8-C4: 112.7
- C2-C10-C11: 114.4

**O=C(N[C@@H]1COC[C@H]1S)c1ccnnc1/C=N\O**

bond: length (Å)
- O1=C2: 1.221
- C2-N3: 1.347
- N3-C4: 1.448
- C4-C5: 1.516
- C5-O6: 1.424
- O6-C7: 1.430
- C7-C8: 1.546
- C8-S9: 1.812
- C2-C10: 1.504
- C10:C11: 1.380
- C11:C12: 1.389
- C12:N13: 1.332
- N13:N14: 1.328
- N14:C15: 1.336
- C15-C16: 1.490
- C16=N17: 1.275
- N17-O18: 1.402
- C8-C4: 1.541
- C15:C10: 1.402

angle: value (degrees)
- O1-C2-N3: 124.4
- O1-C2-C10: 121.0
- N3-C2-C10: 114.7
- C2-N3-C4: 121.4
- N3-C4-C5: 108.4
- N3-C4-C8: 110.5
- C5-C4-C8: 101.0
- C4-C5-O6: 103.1
- C5-O6-C7: 106.2
- O6-C7-C8: 106.6
- C7-C8-S9: 108.8
- C7-C8-C4: 102.9
- S9-C8-C4: 112.7
- C2-C10-C11: 119.4